Computed interaction energies (gas phase, molecules kept rigid in the shapes that they have in contact, zero with the same shapes far apart, machine-learned potential, ±0.4 kJ/mol)

**CS[C@@H](C)O and thiophene, c1ccsc1, S···S**

| distance (Å) | interaction energy (kJ/mol) |
| --- | --- |
| 3.55 | -14.6 |
| 3.75 | -21.4 |
| 3.95 | -23.1 |
| 4.15 | -22.1 |
| 4.35 | -19.8 |
| 4.65 | -15.7 |
| 4.95 | -11.9 |
| 5.45 | -7.3 |
| 5.95 | -4.4 |
| 6.95 | -1.8 |
| 7.95 | -0.8 |
| 9.95 | -0.2 |

**C=NCC(F)F and furan, c1ccoc1, C···O**

| distance (Å) | interaction energy (kJ/mol) |
| --- | --- |
| 2.83 | -6.8 |
| 3.03 | -15.5 |
| 3.23 | -17.4 |
| 3.43 | -16.3 |
| 3.63 | -14.2 |
| 3.93 | -10.7 |
| 4.23 | -7.8 |
| 4.73 | -4.5 |
| 5.23 | -2.7 |
| 6.23 | -1.0 |
| 7.23 | -0.4 |
| 9.23 | -0.1 |